Electron affinities of radicals (computed, gas phase, 298.15 K, ±2 kJ/mol)

| radical | anion | electron affinity (kJ/mol) |
| --- | --- | --- |
| [O]c1cccc(C(=O)OC[N+](=O)[O-])c1 | O=C(OC[N+](=O)[O-])c1cccc([O-])c1 | 278 |